Effects of one substituent (calculated, gas phase, 298.15 K, machine-learned potential, ±3 kJ/mol):

Bond dissociation enthalpy

substituent,molecule,product,bond dissociation enthalpy (kJ/mol)
fluoro,NC(=O)c1cccc(OCF)c1,NC(=O)c1c[c]ccc1 + [O]CF,413
methylthio,CSCOc1cccc(C(N)=O)c1,CSC[O] + NC(=O)c1c[c]ccc1,419
hydroxy,NC(=O)c1cccc(OCO)c1,NC(=O)c1c[c]ccc1 + [O]CO,420
chloro,NC(=O)c1cccc(OCCl)c1,NC(=O)c1c[c]ccc1 + [O]CCl,420
mercapto,NC(=O)c1cccc(OCS)c1,NC(=O)c1c[c]ccc1 + [O]CS,424
acetyl,CC(=O)COc1cccc(C(N)=O)c1,CC(=O)C[O] + NC(=O)c1c[c]ccc1,425
nitro,NC(=O)c1cccc(OC[N+](=O)[O-])c1,NC(=O)c1c[c]ccc1 + [O]C[N+](=O)[O-],425
tert-butyl,CC(C)(C)COc1cccc(C(N)=O)c1,CC(C)(C)C[O] + NC(=O)c1c[c]ccc1,429
H,COc1cccc(C(N)=O)c1,C[O] + NC(=O)c1c[c]ccc1,430
isopropyl,CC(C)COc1cccc(C(N)=O)c1,CC(C)C[O] + NC(=O)c1c[c]ccc1,430
phenyl,NC(=O)c1cccc(OCc2ccccc2)c1,NC(=O)c1c[c]ccc1 + [O]Cc1ccccc1,431
ethyl,CCCOc1cccc(C(N)=O)c1,CCC[O] + NC(=O)c1c[c]ccc1,431

Hydrolysis of the C(=O)-O bond with O

substituent,molecule,product,reaction enthalpy (kJ/mol)
acetyl,COP(=O)(OC)OCC(=O)OCC(C)=O,CC(=O)CO + COP(=O)(OC)OCC(=O)O,-1
chloro,COP(=O)(OC)OCC(=O)OCCl,COP(=O)(OC)OCC(=O)O + OCCl,2
methylthio,COP(=O)(OC)OCC(=O)OCSC,COP(=O)(OC)OCC(=O)O + CSCO,6
methylsulfonyl,COP(=O)(OC)OCC(=O)OCS(C)(=O)=O,COP(=O)(OC)OCC(=O)O + CS(=O)(=O)CO,6
vinyl,C=CCOC(=O)COP(=O)(OC)OC,C=CCO + COP(=O)(OC)OCC(=O)O,17
tert-butyl,COP(=O)(OC)OCC(=O)OCC(C)(C)C,CC(C)(C)CO + COP(=O)(OC)OCC(=O)O,20
H,COC(=O)COP(=O)(OC)OC,CO + COP(=O)(OC)OCC(=O)O,21
carbamoyl,COP(=O)(OC)OCC(=O)OCC(N)=O,COP(=O)(OC)OCC(=O)O + NC(=O)CO,25

Proton affinity

substituent,molecule,product,proton affinity (kJ/mol)
bromo,O=C(NBr)NCCl,[OH+]=C(NBr)NCCl,853
fluoromethyl,O=C(NCF)NCCl,[OH+]=C(NCF)NCCl,863
chloromethyl,O=C(NCCl)NCCl,[OH+]=C(NCCl)NCCl,865
H,NC(=O)NCCl,NC(=[OH+])NCCl,869
methylthio,CSNC(=O)NCCl,CSNC(=[OH+])NCCl,873
allyl,C=CCNC(=O)NCCl,C=CCNC(=[OH+])NCCl,904